Bonds broken and formed, calculated (gas phase, 298.15 K, bond dissociation enthalpies in kcal/mol, from a machine-learned potential, ±0.5 kcal/mol)

CC(C)(C)c1cccc(Cl)c1 + BrBr (bromine) -> CC(C)(C)c1cc(Cl)cc(Br)c1 + Br (hydrogen bromide); broken C-H in CC(C)(C)c1cccc(Cl)c1 112.6, Br-Br in BrBr (bromine) 46.0; formed C-Br in CC(C)(C)c1cc(Cl)cc(Br)c1 81.7, H-Br in Br (hydrogen bromide) 87.2; ΔH 158.6 - 168.9 = -10.3 kcal/mol

C#CCC(C)OS(C)(=O)=O + CCl (chloromethane) -> C (methane) + C#CC(Cl)C(C)OS(C)(=O)=O; broken H-C in C#CCC(C)OS(C)(=O)=O 91.0, C-Cl in CCl (chloromethane) 83.6; formed H-C in C (methane) 104.7, C-Cl in C#CC(Cl)C(C)OS(C)(=O)=O 70.9; ΔH 174.6 - 175.6 = -1.0 kcal/mol

CNCC1CC1 + Cl (hydrogen chloride) -> CNCC1CC1Cl + [H][H] (hydrogen); broken C-H in CNCC1CC1 108.9, Cl-H in Cl (hydrogen chloride) 103.0; formed C-Cl in CNCC1CC1Cl 91.7, H-H in [H][H] (hydrogen) 104.1; ΔH 211.9 - 195.8 = 16.1 kcal/mol

N#CC1CC(S)CCC1=O + [H][H] (hydrogen) -> S (hydrogen sulfide) + N#CC1CCCCC1=O; broken S-C in N#CC1CC(S)CCC1=O 74.3, H-H in [H][H] (hydrogen) 104.1; formed S-H in S (hydrogen sulfide) 90.9, C-H in N#CC1CCCCC1=O 99.9; ΔH 178.4 - 190.8 = -12.4 kcal/mol

CCC(F)Cl + CCl (chloromethane) -> C (methane) + CC(Cl)C(F)Cl; broken H-C in CCC(F)Cl 99.1, C-Cl in CCl (chloromethane) 83.6; formed H-C in C (methane) 104.7, C-Cl in CC(Cl)C(F)Cl 82.2; ΔH 182.7 - 186.9 = -4.2 kcal/mol

CC(=O)NCC(=O)C(=O)CCC(=O)O + BrBr (bromine) -> CC(=O)NCC(=O)Br + O=C(O)CCC(=O)Br; broken C-C in CC(=O)NCC(=O)C(=O)CCC(=O)O 76.7, Br-Br in BrBr (bromine) 46.0; formed C-Br in CC(=O)NCC(=O)Br 69.8, C-Br in O=C(O)CCC(=O)Br 70.0; ΔH 122.7 - 139.8 = -17.1 kcal/mol